Calculated forces (±0.009 eV/Å), one bond to hydrogen stretched or pressed. Atoms in the order of the SMILES, hydrogens last

molecule                       bond     relaxed length (Å)  length (Å)  force on H, away from its neighbour (eV/Å)  energy above the relaxed shape (eV)
C(=C/C1CC1)/CC1CCC1            C6–H19   1.09                1.42        -4.25                                       0.95
O=C(O)C[C@@H]1CC[C@@H](CCl)C1  C11–H23  1.10                1.42        -4.42                                       0.98
Cc1ccc(/C(=C/CCO)C2CC2)cc1     C13–H30  1.08                1.30        -4.15                                       0.55
COCc1ccno1                     C5–H14   1.07                1.28        -4.45                                       0.58
C=CC[C@H]1C=C[C@H](CCO)C=C1    C8–H22   1.09                1.31        -3.85                                       0.52
C=C(/C=C\c1ccccc1)[S@@](C)=O   C1–H14   1.08                1.29        -4.18                                       0.55